Enthalpies of isomers (computed, gas phase, 298.15 K)

C9H10ClF (±0.5 kcal/mol)

isomer: enthalpy above the lowest of these (kcal/mol)
F[C@@H](Cl)CCc1ccccc1: 0.0
Fc1ccc(CCCCl)cc1: 0.6
FCC[C@@H](Cl)c1ccccc1: 2.2
FCCCc1ccc(Cl)cc1: 2.3

C11H11ClN2 (±0.6 kcal/mol)

CC(C)c1ccc(Cl)c2ncncc12: 0.0
CN(C)c1ccc2c(Cl)ccnc2c1: 7.2
CN(C)c1c(Cl)ncc2ccccc12: 12.5

C9H17N3O2 (±0.2 kcal/mol)

O=[N+]([O-])[C@@]12CCCCN[C@@H]1NCCC2: 0.0
O=[N+]([O-])[C@@]12CCCCN[C@H]1NCCC2: 0.3